Dumbbell cut from copper, Cu36, computed

Root-mean-square spreads of the atoms along three axes (Å): as cut 6.7 × 1.6 × 1.3, relaxed 3.6 × 1.4 × 1.4

Energy released: 12.7 eV, error not measured